# Effects of one substituent (computed, isolated molecules, 298.15 K, machine-learned potential, ±0.5 kcal/mol)

## Bond dissociation enthalpy

{"substituent": "carbamoyl", "molecule": "Cc1cccc(C(N)=O)c1", "product": "[CH2]c1cccc(C(N)=O)c1 + [H]", "bond_dissociation_enthalpy_kcal_per_mol": 89.9}
{"substituent": "methoxycarbonyl", "molecule": "COC(=O)c1cccc(C)c1", "product": "[CH2]c1cccc(C(=O)OC)c1 + [H]", "bond_dissociation_enthalpy_kcal_per_mol": 89.9}
{"substituent": "4-fluorophenyl", "molecule": "Cc1cccc(-c2ccc(F)cc2)c1", "product": "[CH2]c1cccc(-c2ccc(F)cc2)c1 + [H]", "bond_dissociation_enthalpy_kcal_per_mol": 89.7}
{"substituent": "methoxy", "molecule": "COc1cccc(C)c1", "product": "[CH2]c1cccc(OC)c1 + [H]", "bond_dissociation_enthalpy_kcal_per_mol": 89.4}
{"substituent": "acetyl", "molecule": "CC(=O)c1cccc(C)c1", "product": "[CH2]c1cccc(C(C)=O)c1 + [H]", "bond_dissociation_enthalpy_kcal_per_mol": 89.9}
{"substituent": "trifluoromethoxy", "molecule": "Cc1cccc(OC(F)(F)F)c1", "product": "[CH2]c1cccc(OC(F)(F)F)c1 + [H]", "bond_dissociation_enthalpy_kcal_per_mol": 89.8}
{"substituent": "bromo", "molecule": "Cc1cccc(Br)c1", "product": "[CH2]c1cccc(Br)c1 + [H]", "bond_dissociation_enthalpy_kcal_per_mol": 89.8}
{"substituent": "2-hydroxyethyl", "molecule": "Cc1cccc(CCO)c1", "product": "[CH2]c1cccc(CCO)c1 + [H]", "bond_dissociation_enthalpy_kcal_per_mol": 89.5}
{"substituent": "methylsulfonyloxy", "molecule": "Cc1cccc(OS(C)(=O)=O)c1", "product": "[CH2]c1cccc(OS(C)(=O)=O)c1 + [H]", "bond_dissociation_enthalpy_kcal_per_mol": 90.0}
{"substituent": "4-methylphenyl", "molecule": "Cc1ccc(-c2cccc(C)c2)cc1", "product": "[CH2]c1cccc(-c2ccc(C)cc2)c1 + [H]", "bond_dissociation_enthalpy_kcal_per_mol": 89.6}
{"substituent": "nitrosooxy", "molecule": "Cc1cccc(ON=O)c1", "product": "[CH2]c1cccc(ON=O)c1 + [H]", "bond_dissociation_enthalpy_kcal_per_mol": 89.8}
{"substituent": "cyano", "molecule": "Cc1cccc(C#N)c1", "product": "[CH2]c1cccc(C#N)c1 + [H]", "bond_dissociation_enthalpy_kcal_per_mol": 90.1}
{"substituent": "methyl", "molecule": "Cc1cccc(C)c1", "product": "[CH2]c1cccc(C)c1 + [H]", "bond_dissociation_enthalpy_kcal_per_mol": 89.5}
{"substituent": "acetamido", "molecule": "CC(=O)Nc1cccc(C)c1", "product": "[CH2]c1cccc(NC(C)=O)c1 + [H]", "bond_dissociation_enthalpy_kcal_per_mol": 89.7}
{"substituent": "ethyl", "molecule": "CCc1cccc(C)c1", "product": "[CH2]c1cccc(CC)c1 + [H]", "bond_dissociation_enthalpy_kcal_per_mol": 89.5}
{"substituent": "phosphono", "molecule": "Cc1cccc(P(=O)(O)O)c1", "product": "[CH2]c1cccc(P(=O)(O)O)c1 + [H]", "bond_dissociation_enthalpy_kcal_per_mol": 90.1}
{"substituent": "azido", "molecule": "Cc1cccc(N=[N+]=[N-])c1", "product": "[CH2]c1cccc(N=[N+]=[N-])c1 + [H]", "bond_dissociation_enthalpy_kcal_per_mol": 89.7}
{"substituent": "dimethoxyphosphoryloxy", "molecule": "COP(=O)(OC)Oc1cccc(C)c1", "product": "[CH2]c1cccc(OP(=O)(OC)OC)c1 + [H]", "bond_dissociation_enthalpy_kcal_per_mol": 89.8}
{"substituent": "phenoxy", "molecule": "Cc1cccc(Oc2ccccc2)c1", "product": "[CH2]c1cccc(Oc2ccccc2)c1 + [H]", "bond_dissociation_enthalpy_kcal_per_mol": 89.7}
{"substituent": "hydroxy", "molecule": "Cc1cccc(O)c1", "product": "[CH2]c1cccc(O)c1 + [H]", "bond_dissociation_enthalpy_kcal_per_mol": 89.6}

## Hydrogenation of the C=O bond with [H][H]

{"substituent": "ethynyl", "molecule": "C#CC(=O)CC1CC1", "product": "C#CC(O)CC1CC1", "reaction_enthalpy_kcal_per_mol": -16.0}
{"substituent": "carboxymethyl", "molecule": "O=C(O)CC(=O)CC1CC1", "product": "O=C(O)CC(O)CC1CC1", "reaction_enthalpy_kcal_per_mol": -18.0}
{"substituent": "aminomethyl", "molecule": "NCC(=O)CC1CC1", "product": "NCC(O)CC1CC1", "reaction_enthalpy_kcal_per_mol": -16.6}
{"substituent": "propargyl", "molecule": "C#CCC(=O)CC1CC1", "product": "C#CCC(O)CC1CC1", "reaction_enthalpy_kcal_per_mol": -16.8}
{"substituent": "benzyl", "molecule": "O=C(Cc1ccccc1)CC1CC1", "product": "OC(Cc1ccccc1)CC1CC1", "reaction_enthalpy_kcal_per_mol": -15.4}
{"substituent": "H", "molecule": "O=CCC1CC1", "product": "OCCC1CC1", "reaction_enthalpy_kcal_per_mol": -17.5}
{"substituent": "isopropyl", "molecule": "CC(C)C(=O)CC1CC1", "product": "CC(C)C(O)CC1CC1", "reaction_enthalpy_kcal_per_mol": -14.9}
{"substituent": "trifluoromethyl", "molecule": "O=C(CC1CC1)C(F)(F)F", "product": "OC(CC1CC1)C(F)(F)F", "reaction_enthalpy_kcal_per_mol": -22.2}
{"substituent": "dimethylphosphino", "molecule": "CP(C)C(=O)CC1CC1", "product": "CP(C)C(O)CC1CC1", "reaction_enthalpy_kcal_per_mol": -15.5}

## Hydrolysis of the C(=O)-O bond with O

{"substituent": "ethyl", "molecule": "CCCOC(=O)C(O)c1ccccc1", "product": "CCCO + O=C(O)C(O)c1ccccc1", "reaction_enthalpy_kcal_per_mol": 6.2}
{"substituent": "amino", "molecule": "NCOC(=O)C(O)c1ccccc1", "product": "NCO + O=C(O)C(O)c1ccccc1", "reaction_enthalpy_kcal_per_mol": 4.9}
{"substituent": "carboxy", "molecule": "O=C(O)COC(=O)C(O)c1ccccc1", "product": "O=C(O)C(O)c1ccccc1 + O=C(O)CO", "reaction_enthalpy_kcal_per_mol": 1.5}
{"substituent": "acetamido", "molecule": "CC(=O)NCOC(=O)C(O)c1ccccc1", "product": "CC(=O)NCO + O=C(O)C(O)c1ccccc1", "reaction_enthalpy_kcal_per_mol": 4.4}
{"substituent": "isopropyl", "molecule": "CC(C)COC(=O)C(O)c1ccccc1", "product": "CC(C)CO + O=C(O)C(O)c1ccccc1", "reaction_enthalpy_kcal_per_mol": 6.7}
{"substituent": "methylsulfonyl", "molecule": "CS(=O)(=O)COC(=O)C(O)c1ccccc1", "product": "CS(=O)(=O)CO + O=C(O)C(O)c1ccccc1", "reaction_enthalpy_kcal_per_mol": 1.1}
{"substituent": "vinyl", "molecule": "C=CCOC(=O)C(O)c1ccccc1", "product": "C=CCO + O=C(O)C(O)c1ccccc1", "reaction_enthalpy_kcal_per_mol": 4.5}
{"substituent": "cyclopropyl", "molecule": "O=C(OCC1CC1)C(O)c1ccccc1", "product": "O=C(O)C(O)c1ccccc1 + OCC1CC1", "reaction_enthalpy_kcal_per_mol": 5.5}
{"substituent": "carbamoyl", "molecule": "NC(=O)COC(=O)C(O)c1ccccc1", "product": "NC(=O)CO + O=C(O)C(O)c1ccccc1", "reaction_enthalpy_kcal_per_mol": 3.9}
{"substituent": "chloro", "molecule": "O=C(OCCl)C(O)c1ccccc1", "product": "O=C(O)C(O)c1ccccc1 + OCCl", "reaction_enthalpy_kcal_per_mol": 0.6}
{"substituent": "acetyl", "molecule": "CC(=O)COC(=O)C(O)c1ccccc1", "product": "CC(=O)CO + O=C(O)C(O)c1ccccc1", "reaction_enthalpy_kcal_per_mol": 1.9}
{"substituent": "hydroxymethyl", "molecule": "O=C(OCCO)C(O)c1ccccc1", "product": "O=C(O)C(O)c1ccccc1 + OCCO", "reaction_enthalpy_kcal_per_mol": 5.5}
{"substituent": "hydroxy", "molecule": "O=C(OCO)C(O)c1ccccc1", "product": "O=C(O)C(O)c1ccccc1 + OCO", "reaction_enthalpy_kcal_per_mol": 3.6}
{"substituent": "trifluoromethyl", "molecule": "O=C(OCC(F)(F)F)C(O)c1ccccc1", "product": "O=C(O)C(O)c1ccccc1 + OCC(F)(F)F", "reaction_enthalpy_kcal_per_mol": 1.7}
{"substituent": "mercapto", "molecule": "O=C(OCS)C(O)c1ccccc1", "product": "O=C(O)C(O)c1ccccc1 + OCS", "reaction_enthalpy_kcal_per_mol": 3.4}
{"substituent": "formyl", "molecule": "O=CCOC(=O)C(O)c1ccccc1", "product": "O=C(O)C(O)c1ccccc1 + O=CCO", "reaction_enthalpy_kcal_per_mol": 1.0}
{"substituent": "aminomethyl", "molecule": "NCCOC(=O)C(O)c1ccccc1", "product": "NCCO + O=C(O)C(O)c1ccccc1", "reaction_enthalpy_kcal_per_mol": 4.4}
{"substituent": "methyl", "molecule": "CCOC(=O)C(O)c1ccccc1", "product": "CCO + O=C(O)C(O)c1ccccc1", "reaction_enthalpy_kcal_per_mol": 5.7}
{"substituent": "fluoro", "molecule": "O=C(OCF)C(O)c1ccccc1", "product": "O=C(O)C(O)c1ccccc1 + OCF", "reaction_enthalpy_kcal_per_mol": -0.3}
{"substituent": "nitro", "molecule": "O=C(OC[N+](=O)[O-])C(O)c1ccccc1", "product": "O=C(O)C(O)c1ccccc1 + O=[N+]([O-])CO", "reaction_enthalpy_kcal_per_mol": -0.5}